Conformers (computed, isolated molecules, atoms numbered as in the SMILES, hydrogens last, machine-learned potential, ±0.4 kJ/mol)

**N/C(=N/O)[C@@H]1OCC[C@@](N)(Cl)O1**

conformer	shape	ΔE (kJ/mol)
1	H13-N1-C2-N3 15°; C2-N3-O4-H15 178°; N1-C2-C5-O6 34°; C8-C9-N10-H21 177°; C2 on C5 equatorial; N10 on C9 equatorial; Cl11 on C9 axial	0.00
2	H13-N1-C2-N3 -159°; C2-N3-O4-H15 177°; N1-C2-C5-O6 16°; C8-C9-N10-H21 177°; C2 on C5 equatorial; N10 on C9 equatorial; Cl11 on C9 axial	4.69
3	H13-N1-C2-N3 -145°; C2-N3-O4-H15 -177°; N1-C2-C5-O6 91°; C8-C9-N10-H21 -57°; C2 on C5 equatorial; N10 on C9 equatorial; Cl11 on C9 axial	13.40
4	H13-N1-C2-N3 16°; C2-N3-O4-H15 48°; N1-C2-C5-O6 121°; C8-C9-N10-H21 60°; C2 on C5 equatorial; N10 on C9 equatorial; Cl11 on C9 axial; hydrogen bond O4-H···O6 2.01 Å	15.54
5	H13-N1-C2-N3 159°; C2-N3-O4-H15 -177°; N1-C2-C5-O6 104°; C8-C9-N10-H21 -59°; C2 on C5 equatorial; N10 on C9 equatorial; Cl11 on C9 axial	19.25

**N/C(=N/O)[C@@H]1OCC[C@](N)(Cl)O1**

conformer	shape	ΔE (kJ/mol)
1	H13-N1-C2-N3 -148°; C2-N3-O4-H15 -179°; N1-C2-C5-O6 83°; C8-C9-N10-H21 -180°; C2 on C5 equatorial; N10 on C9 axial; Cl11 on C9 equatorial	0.00
2	H13-N1-C2-N3 -159°; C2-N3-O4-H15 178°; N1-C2-C5-O6 18°; C8-C9-N10-H21 176°; C2 on C5 equatorial; N10 on C9 axial; Cl11 on C9 equatorial	2.17
3	H13-N1-C2-N3 22°; C2-N3-O4-H15 -177°; N1-C2-C5-O6 100°; C8-C9-N10-H21 180°; C2 on C5 equatorial; N10 on C9 axial; Cl11 on C9 equatorial	3.67
4	H13-N1-C2-N3 149°; C2-N3-O4-H15 180°; N1-C2-C5-O6 41°; C8-C9-N10-H21 166°	16.67